**Isomers of C8H8O2, computed (gas phase, 298.15 K, machine-learned potential, ±0.5 kcal/mol)**

isomer: enthalpy above the lowest of these (kcal/mol)
CCC1=CC(=O)C=CC1=O: 0.0
CC(=O)[C@@H]1C=CC=CC1=O: 3.6
C1=C[C@@H](c2ccco2)CO1: 21.4